**Reaction energies (computed, gas phase, 298.15 K, ±4 kJ/mol)**

reaction	type	heat of reaction (kJ/mol)	ΔG (kJ/mol)
CC(=O)N1CCOC([N+](=O)[O-])C1 + 3 hydrogen, [H][H] = CC(=O)N1CCOC(N)C1 + 2 water, O	reduction of the nitro group with hydrogen	-461	-448
CC(=O)N1CCOC([N+](=O)[O-])C1 + methane, C = ethane, CC + O=CN1CCOC([N+](=O)[O-])C1	exchange of groups with methane	37	32
CC(=O)N1CCOC([N+](=O)[O-])C1 + chlorine, ClCl = CC(=O)N1CC([N+](=O)[O-])OCC1Cl + hydrogen chloride, Cl	chlorination of a saturated carbon	-121	-120
CC(=O)N1CCOC([N+](=O)[O-])C1 + chlorine, ClCl = CC(=O)N1CCOC([N+](=O)[O-])C1Cl + hydrogen chloride, Cl	chlorination of a saturated carbon	-114	-112
COP(=O)(OC)OCC(=O)OCC(N)=O + methane, C = CCOP(=O)(OC)OC + NC(=O)COC=O	exchange of groups with methane	45	25
COP(=O)(OC)OCC(=O)OCC(N)=O + water, O = COP(=O)(OC)OCC(=O)O + NC(=O)CO	hydrolysis of the C(=O)-O bond	25	14
COP(=O)(OC)OCC(=O)OCC(N)=O + water, O = COP(=O)(OC)OCC(=O)OCC(=O)O + ammonia, N	hydrolysis of the C(=O)-N bond	40	35
COP(=O)(OC)OCC(=O)OCC(N)=O + water, O = methanol, CO + COP(=O)(O)OCC(=O)OCC(N)=O	hydrolysis of the phosphate	10	8
COP(=O)(OC)OCC(=O)OCC(N)=O + water, O = COP(=O)(O)OC + NC(=O)COC(=O)CO	hydrolysis of the phosphate	20	4
COP(=O)(OC)OCC(=O)OCC(N)=O + chlorine, ClCl = COP(=O)(OCCl)OCC(=O)OCC(N)=O + hydrogen chloride, Cl	chlorination of a saturated carbon	-88	-85
COP(=O)(OC)OCC(=O)OCC(N)=O + methane, C = CC(=O)OCC(N)=O + trimethyl phosphate, COP(=O)(OC)OC	exchange of groups with methane	27	6
COP(=O)(OC)OCC(=O)OCC(N)=O + chlorine, ClCl = COP(=O)(OC)OCC(=O)OC(Cl)C(N)=O + hydrogen chloride, Cl	chlorination of a saturated carbon	-108	-104